**Computed conformers (isolated molecules, atoms numbered as in the SMILES, hydrogens last, machine-learned potential, ±0.1 kcal/mol)**

O=C(CC(F)(F)F)SCCF

conformer: shape | energy above the lowest (kcal/mol)
- 1: O1-C2-C3-C4 69°; C2-C3-C4-F5 -64°; O1-C2-S8-C9 -1°; C2-S8-C9-C10 82°; S8-C9-C10-F11 65° | 0.00
- 2: O1-C2-C3-C4 79°; C2-C3-C4-F5 -61°; O1-C2-S8-C9 -2°; C2-S8-C9-C10 -81°; S8-C9-C10-F11 -177° | 0.02
- 3: O1-C2-C3-C4 -70°; C2-C3-C4-F5 -177°; O1-C2-S8-C9 1°; C2-S8-C9-C10 81°; S8-C9-C10-F11 65° | 0.03
- 4: O1-C2-C3-C4 72°; C2-C3-C4-F5 58°; O1-C2-S8-C9 0°; C2-S8-C9-C10 81°; S8-C9-C10-F11 178° | 0.20
- 5: O1-C2-C3-C4 5°; C2-C3-C4-F5 179°; O1-C2-S8-C9 0°; C2-S8-C9-C10 -82°; S8-C9-C10-F11 -65° | 0.32

C[C@H]1CC[C@H](/C=N/O)C1

- 1: C4-C5-C6-N7 119°; C6-N7-O8-H20 180° | 0.00
- 2: C4-C5-C6-N7 118°; C6-N7-O8-H20 -180° | 0.09
- 3: C4-C5-C6-N7 -5°; C6-N7-O8-H20 -179° | 0.60
- 4: C4-C5-C6-N7 -122°; C6-N7-O8-H20 179° | 0.70

C[C@H]1CC[C@H](/C=N\O)C1

- 1: C4-C5-C6-N7 73°; C6-N7-O8-H20 179° | 0.00
- 2: C4-C5-C6-N7 89°; C6-N7-O8-H20 178° | 0.01
- 3: C4-C5-C6-N7 139°; C6-N7-O8-H20 -179° | 0.17
- 4: C4-C5-C6-N7 139°; C6-N7-O8-H20 -179° | 0.53
- 5: C4-C5-C6-N7 -66°; C6-N7-O8-H20 -180° | 0.86

C[C@H]1CC[C@@H](/C=N\O)C1

- 1: C4-C5-C6-N7 -126°; C6-N7-O8-H20 179° | 0.00
- 2: C4-C5-C6-N7 55°; C6-N7-O8-H20 -180° | 0.88

C=C(C)C(=O)C(=O)B(O)O

- 1: C1-C2-C4-O5 170°; C2-C4-C6-O7 -27°; C4-C6-B8-O9 6°; C6-B8-O9-H16 5°; C6-B8-O10-H17 -2°; hydrogen bond O9-H···O5 1.99 Å | 0.00
- 2: C1-C2-C4-O5 -178°; C2-C4-C6-O7 61°; C4-C6-B8-O9 -166°; C6-B8-O9-H16 0°; C6-B8-O10-H17 178° | 1.67

O=CCC(=O)/C=C(/O)c1ccc(C(F)(F)F)cc1

- 1: O1-C2-C3-C4 -137°; C2-C3-C4-O5 -56°; C3-C4-C6-C7 -26°; C6-C7-O8-H23 -6°; C6-C7-C9-C10 137° | 0.00
- 2: O1-C2-C3-C4 1°; C2-C3-C4-O5 -96°; C3-C4-C6-C7 -154°; C6-C7-O8-H23 -168°; C6-C7-C9-C10 52° | 0.21
- 3: O1-C2-C3-C4 -130°; C2-C3-C4-O5 -3°; C3-C4-C6-C7 175°; C6-C7-O8-H23 -172°; C6-C7-C9-C10 -127° | 0.54
- 4: O1-C2-C3-C4 136°; C2-C3-C4-O5 33°; C3-C4-C6-C7 -180°; C6-C7-O8-H23 171°; C6-C7-C9-C10 129° | 0.60
- 5: O1-C2-C3-C4 -11°; C2-C3-C4-O5 -76°; C3-C4-C6-C7 -14°; C6-C7-O8-H23 -5°; C6-C7-C9-C10 -57° | 1.12